Distorted molecules, computed positions (Å), displacements from the relaxed shape (Å), forces (meV/Å, ±9) and work on the way back, half of force times distance (meV). Atoms in the order of the SMILES, hydrogens last

## C=C(C)COCc1ccc(C(F)(F)F)cc1

atom x y z dx dy dz Fx Fy Fz work
C1 -1.904 -2.002 -1.266 0.002 -0.018 -0.007 143 1817 277 17
C2 -2.551 -0.860 -0.926 0.015 0.006 0.029 -424 -1422 -821 19
C3 -3.991 -0.842 -0.483 -0.006 0.013 -0.006 1139 24 1310 7
C4 -1.921 0.452 -1.105 -0.020 -0.024 -0.016 1605 1304 734 38
O5 -1.903 1.233 0.126 0.024 0.008 0.005 -565 -334 -656 10
C6 -1.200 0.583 1.168 -0.009 -0.030 0.004 1126 3527 -531 59
C7 0.278 0.576 0.873 -0.010 0.029 -0.006 242 -2922 1071 47
C8 1.001 -0.649 1.088 0.001 -0.019 0.011 818 2227 -953 26
C9 2.374 -0.698 0.806 0.008 -0.012 -0.014 -1143 110 345 8
C10 3.007 0.442 0.329 -0.013 -0.003 -0.018 1169 -538 434 11
C11 4.509 0.402 0.089 0.013 0.000 -0.003 -498 -1030 1757 6
F12 4.834 1.204 -0.875 -0.021 -0.018 0.027 769 825 -1018 29
F13 4.935 -0.846 -0.210 0.020 -0.021 0.023 -166 502 -62 8
F14 5.234 0.760 1.207 0.036 -0.017 0.034 -724 -116 -961 28
C15 2.323 1.616 0.155 0.005 -0.013 0.016 -863 442 -36 5
C16 0.945 1.673 0.437 -0.013 -0.004 0.031 1350 189 -656 19
H17 -2.395 -2.938 -1.205 -0.016 0.016 -0.006 -283 -774 26 4
H18 -0.870 -1.954 -1.609 0.004 -0.004 -0.022 -290 -130 103 1
H19 -4.607 -0.269 -1.138 0.004 -0.004 0.011 -419 450 -501 4
H20 -4.040 -0.392 0.527 0.014 -0.006 0.021 -133 -58 -496 6
H21 -4.357 -1.843 -0.400 0.034 0.019 0.016 -370 -596 -56 12
H22 -2.429 1.105 -1.805 0.012 0.011 0.002 -319 -100 -118 3
H23 -0.870 0.365 -1.447 0.004 0.013 -0.005 -458 -180 23 2
H24 -1.561 -0.354 1.332 0.005 0.041 -0.035 -928 -2769 514 68
H25 -1.390 1.217 2.043 -0.014 -0.013 0.000 19 -259 -45 -2
H26 0.485 -1.504 1.410 0.002 0.010 -0.013 -568 -1003 425 8
H27 2.937 -1.595 0.968 0.022 0.009 0.000 122 -303 -13 0
H28 2.829 2.486 -0.221 -0.003 -0.016 0.016 74 173 -38 2
H29 0.396 2.546 0.213 -0.005 -0.042 -0.021 -427 944 -59 18

Sum of the work: 465 meV. Energy above the relaxed shape: 455 meV

## OC(O)Cc1ccncc1

atom x y z dx dy dz Fx Fy Fz work
O1 1.447 1.958 0.334 -0.005 -0.013 -0.042 1602 775 2524 62
C2 0.482 1.516 1.371 -0.106 0.019 -0.008 4778 476 488 251
O3 1.159 0.544 2.113 -0.002 0.106 0.023 -162 -2575 -1199 150
C4 -0.710 1.131 0.679 0.014 0.010 -0.020 -2784 -3835 2552 64
C5 -0.584 -0.089 -0.176 -0.010 -0.026 0.035 1097 2204 -3482 95
C6 -0.151 0.041 -1.570 -0.037 -0.029 -0.051 -454 4433 4075 160
C7 0.005 -1.053 -2.260 -0.037 0.014 0.040 1678 -3839 -4785 154
N8 -0.209 -2.374 -1.918 0.009 -0.066 -0.043 -985 1921 2636 124
C9 -0.674 -2.431 -0.628 -0.020 -0.001 -0.007 577 -1641 -2592 -4
C10 -0.843 -1.344 0.197 0.003 0.008 -0.042 -959 -1241 3397 78
H11 2.316 2.179 0.888 0.019 0.022 0.096 -2857 -762 -1876 126
H12 0.382 2.290 2.117 -0.025 0.020 -0.012 -579 529 -157 -13
H13 1.289 -0.269 1.505 0.028 0.034 0.023 -294 1939 1433 -45
H14 -0.998 1.968 0.189 0.077 -0.022 0.047 -1335 2287 -1898 121
H15 -1.518 0.850 1.484 -0.068 -0.049 0.004 1365 819 -1324 69
H16 0.137 1.096 -1.907 0.009 0.052 0.011 -485 -1884 154 50
H17 0.424 -0.991 -3.300 0.029 -0.010 0.020 -518 148 988 -2
H18 -0.936 -3.437 -0.312 -0.074 0.000 -0.027 109 221 237 7
H19 -1.167 -1.519 1.260 0.043 0.000 0.016 205 25 -1171 5

Sum of the work: 1452 meV. Energy above the relaxed shape: 1451 meV